# Tautomers (computed, gas phase, 298.15 K, ±1.8 kJ/mol)

{"tautomer_a": "C#CCNC=CC=O", "tautomer_b": "C#CCN=CCC=O", "delta_h_a_to_b_kj_per_mol": 23.8, "delta_g_a_to_b_kj_per_mol": 25.3}
{"tautomer_a": "C#CCN=CC=CO", "tautomer_b": "C#CCN=CCC=O", "delta_h_a_to_b_kj_per_mol": 18.9, "delta_g_a_to_b_kj_per_mol": 13.7}
{"tautomer_a": "C#CCN=CCNC(=C)O", "tautomer_b": "C#CCN=CCNC(C)=O", "delta_h_a_to_b_kj_per_mol": -105.9, "delta_g_a_to_b_kj_per_mol": -109.3}
{"tautomer_a": "C#CCN=CCN=C(C)O", "tautomer_b": "C#CCN=CCNC(C)=O", "delta_h_a_to_b_kj_per_mol": -54.9, "delta_g_a_to_b_kj_per_mol": -60.4}
{"tautomer_a": "C#CCN=CCOC(=C)O", "tautomer_b": "C#CCN=CCOC(C)=O", "delta_h_a_to_b_kj_per_mol": -107.9, "delta_g_a_to_b_kj_per_mol": -113.8}
{"tautomer_a": "C=CCC=NC=C(O)O", "tautomer_b": "C=CCC=NCC(=O)O", "delta_h_a_to_b_kj_per_mol": -65.3, "delta_g_a_to_b_kj_per_mol": -65.8}